Reaction enthalpies from bond strengths (calculated, gas phase, 298.15 K, bond dissociation enthalpies in kcal/mol, machine-learned potential, ±0.5 kcal/mol):

CC(Cl)CCC(N)=O + O → CC(O)Cl + CCC(N)=O
Broken: C-C in CC(Cl)CCC(N)=O 89.8, O-H in O 118.6
Formed: C-O in CC(O)Cl 96.3, C-H in CCC(N)=O 101.6
ΔH = 208.4 - 197.9 = 10.5 kcal/mol

CC(Cl)CCS(C)(=O)=O + BrBr → CS(=O)(=O)CCC(Cl)Br + CBr
Broken: C-C in CC(Cl)CCS(C)(=O)=O 89.7, Br-Br in BrBr 46.0
Formed: C-Br in CS(=O)(=O)CCC(Cl)Br 65.5, C-Br in CBr 70.2
ΔH = 135.7 - 135.7 = 0.0 kcal/mol

CC(F)CCC#N + OO → CC(F)CCO + N#CO
Broken: C-C in CC(F)CCC#N 121.4, O-O in OO 50.1
Formed: C-O in CC(F)CCO 94.9, C-O in N#CO 117.6
ΔH = 171.5 - 212.5 = -41.0 kcal/mol

CC(F)CCC=O + Br → CC(F)Br + CCC=O
Broken: C-C in CC(F)CCC=O 91.9, Br-H in Br 87.2
Formed: C-Br in CC(F)Br 70.2, C-H in CCC=O 101.7
ΔH = 179.1 - 171.9 = 7.2 kcal/mol

CC(F)CCCN + CCl → CCCC(C)F + NCCl
Broken: C-C in CC(F)CCCN 82.0, C-Cl in CCl 83.6
Formed: C-C in CCCC(C)F 89.6, C-Cl in NCCl 81.9
ΔH = 165.6 - 171.5 = -5.9 kcal/mol

CC(F)CCCl + O → OC(F)CCCl + C
Broken: C-C in CC(F)CCCl 93.2, O-H in O 118.6
Formed: C-O in OC(F)CCCl 104.9, C-H in C 104.7
ΔH = 211.8 - 209.6 = 2.2 kcal/mol